# Enthalpies of isomers, computed (gas phase, 298.15 K)

## C6H11ClN2O2 (±0.9 kJ/mol)

| isomer | relative enthalpy (kJ/mol) |
| --- | --- |
| CN[C@]1(Cl)C[C@H](C(C)=O)ON1 | 1.2 |
| CN[C@]1(Cl)C[C@@H](C(C)=O)ON1 | 0.0 |

## C13H20F3NO2S2 (±1.3 kJ/mol)

| isomer | relative enthalpy (kJ/mol) |
| --- | --- |
| C[C@]1(OC(F)(F)F)CCS[C@H]2CS[C@]3(N)CCOC[C@@H]3[C@H]21 | 3.9 |
| C[C@]1(OC(F)(F)F)CCS[C@H]2CS[C@@]3(N)CCOC[C@H]3[C@@H]21 | 1.4 |
| C[C@]1(OC(F)(F)F)CCS[C@H]2CS[C@]3(N)CCOC[C@H]3[C@@H]21 | 0.7 |
| C[C@]1(OC(F)(F)F)CCS[C@H]2CS[C@@]3(N)CCOC[C@@H]3[C@H]21 | 0.0 |

## C17H26N2O4 (±4 kJ/mol)

| isomer | relative enthalpy (kJ/mol) |
| --- | --- |
| C#CCN[C@H]1[C@H]2[C@@H](O)C[C@H]2[C@@](/C=N/O)(C(C)=O)C[C@]1(C)CCO | 295.1 |
| C=C[C@H](C)OC[C@H]1C[C@]1(CO[C@@H](CCO)c1ccncn1)OC | 138.2 |
| C=Cn1cc(OC)c(C)c1O[C@]1(C(C)=O)CCO[C@H](N(C)C)C1 | 81.2 |
| C#C[C@H]1CCO[C@H]2O[C@@H](O[C@H](C)C(=O)N[C@@H]3CC[C@@H](C)C3)N[C@H]21 | 0.0 |

## C9H13NO4 (±1 kJ/mol)

| isomer | relative enthalpy (kJ/mol) |
| --- | --- |
| C=C(CO/C=C/CC(=O)O)NC(C)=O | 8.2 |
| C=C(CO/C=C\CC(=O)O)NC(C)=O | 0.0 |